Calculated geometry (gas phase, Å, at the energy minimum)

CN(/C=C\C1CCC1)C[C@@H]1CO1, C10H17NO

29
CN(/C=C\C1CCC1)C[C@@H]1CO1 C10H17NO
C -1.234 -1.188 -0.838
N -0.261 -1.685 0.108
C 0.246 -0.912 1.131
C 0.156 0.412 1.360
C -0.400 1.501 0.510
C 0.264 2.898 0.607
C -1.132 3.533 0.438
C -1.735 2.191 0.906
C 0.404 -2.925 -0.196
C 1.561 -2.816 -1.161
C 2.245 -1.550 -1.413
O 1.313 -2.087 -2.363
H -0.792 -0.662 -1.686
H -1.794 -2.037 -1.233
H -1.926 -0.526 -0.321
H 0.770 -1.509 1.871
H 0.553 0.732 2.318
H -0.449 1.212 -0.538
H 1.041 3.144 -0.114
H 0.647 3.061 1.615
H -1.360 4.424 1.017
H -1.356 3.722 -0.611
H -2.650 1.836 0.432
H -1.862 2.171 1.988
H -0.326 -3.623 -0.612
H 0.779 -3.361 0.734
H 2.116 -3.737 -1.315
H 3.277 -1.558 -1.738
H 1.906 -0.661 -0.897

Rotational constants (GHz): 1.870, 0.461, 0.438

NC(=O)[C@@H](O[C@@H]1C[C@@H]2CCC[C@@H]21)C1CCC1, C13H21NO2

37
NC(=O)[C@@H](O[C@@H]1C[C@@H]2CCC[C@@H]21)C1CCC1 C13H21NO2
N -1.326 -0.858 2.953
C -0.176 -1.407 2.498
O 0.390 -2.342 3.032
C 0.413 -0.712 1.273
O -0.570 -0.006 0.535
C -1.290 -0.846 -0.347
C -0.543 -1.324 -1.610
C -1.663 -0.714 -2.491
C -1.223 0.461 -3.358
C -0.974 1.588 -2.352
C -2.110 1.421 -1.339
C -2.316 -0.090 -1.213
C 1.468 0.282 1.699
C 2.735 -0.235 2.413
C 3.547 0.810 1.615
C 2.379 0.876 0.604
H -1.762 -1.244 3.768
H -1.759 -0.116 2.434
H 0.874 -1.490 0.657
H -1.741 -1.671 0.213
H -0.396 -2.399 -1.695
H 0.417 -0.821 -1.736
H -2.259 -1.451 -3.023
H -2.033 0.744 -4.035
H -0.348 0.224 -3.965
H -0.964 2.574 -2.816
H -0.014 1.447 -1.854
H -1.896 1.895 -0.383
H -3.024 1.863 -1.739
H -3.350 -0.352 -0.999
H 0.996 1.080 2.277
H 2.966 -1.251 2.097
H 2.758 -0.194 3.499
H 4.525 0.516 1.242
H 3.642 1.744 2.167
H 2.518 0.157 -0.205
H 2.108 1.841 0.183

Rotational constants (GHz): 0.812, 0.355, 0.288

NC(=O)[C@@H](O[C@@H]1C[C@H]2CCC[C@H]21)C1CCC1, C13H21NO2

37
NC(=O)[C@@H](O[C@@H]1C[C@H]2CCC[C@H]21)C1CCC1 C13H21NO2
N 2.150 -1.006 -1.826
C 0.862 -1.285 -2.124
O 0.513 -2.175 -2.877
C -0.164 -0.364 -1.471
O 0.433 0.467 -0.485
C -0.013 0.181 0.828
C 0.803 0.960 1.868
C 1.287 -0.369 2.500
C 0.655 -0.715 3.846
C -0.779 -1.123 3.497
C -0.607 -1.927 2.205
C 0.464 -1.164 1.430
C -0.818 0.486 -2.544
C 0.007 1.616 -3.199
C -1.280 2.471 -3.212
C -1.853 1.546 -2.115
H 2.876 -1.529 -2.280
H 2.360 -0.238 -1.217
H -0.917 -1.014 -1.014
H -1.099 0.323 0.882
H 1.589 1.548 1.400
H 0.221 1.603 2.527
H 2.365 -0.505 2.490
H 0.708 0.110 4.557
H 1.176 -1.568 4.286
H -1.385 -0.234 3.307
H -1.268 -1.687 4.289
H -1.533 -2.036 1.638
H -0.244 -2.929 2.444
H 1.024 -1.779 0.729
H -1.229 -0.180 -3.303
H 0.734 2.017 -2.494
H 0.493 1.402 -4.148
H -1.187 3.530 -2.982
H -1.822 2.356 -4.149
H -1.616 1.931 -1.123
H -2.906 1.277 -2.163

Rotational constants (GHz): 0.885, 0.321, 0.281